Relaxed molecules, computed positions (Å). Atoms in the order of the SMILES, hydrogens last

C=CO[C@@H](/C=C/c1ccc(Cl)cc1)CN

Bonds of each atom but hydrogen, with their lengths:
C1: C2 1.333, H16 1.076, H17 1.077
C2: C1 1.333, O3 1.357, H18 1.081
O3: C2 1.357, C4 1.430
C4: O3 1.430, C5 1.498, C14 1.516, H19 1.094
C5: C4 1.498, C6 1.337, H20 1.083
C6: C5 1.337, C7 1.467, H21 1.086
C7: C6 1.467, C8 1.399, C13 1.396
C8: C7 1.399, C9 1.386, H22 1.081
C9: C8 1.386, C10 1.392, H23 1.081
C10: C9 1.392, Cl11 1.730, C12 1.385
Cl11: C10 1.730
C12: C10 1.385, C13 1.389, H24 1.080
C13: C7 1.396, C12 1.389, H25 1.083
C14: C4 1.516, N15 1.456, H26 1.097, H27 1.091
N15: C14 1.456, H28 1.012, H29 1.011

Double bonds: C1=C2, C5=C6
Aromatic bonds: C7:C8, C7:C13, C8:C9, C9:C10, C10:C12, C12:C13

C4 [C@@H]: H19, C5, C14 clockwise seen from O3
C5=C6 E: C4 and C7 on opposite sides

{"atoms": ["C", "C", "O", "C", "C", "C", "C", "C", "C", "C", "Cl", "C", "C", "C", "N", "H", "H", "H", "H", "H", "H", "H", "H", "H", "H", "H", "H", "H", "H"],
 "positions": [[-0.842, -1.709, -2.726], [0.248, -1.123, -3.221], [0.807, 0.06, -2.86], [0.146, 0.821, -1.846], [0.411, 0.248, -0.488], [-0.537, 0.113, 0.445], [-0.349, -0.374, 1.816], [0.84, -0.968, 2.253], [0.982, -1.406, 3.56], [-0.078, -1.256, 4.449], [0.098, -1.806, 6.08], [-1.271, -0.681, 4.043], [-1.398, -0.248, 2.729], [0.704, 2.225, -1.975], [0.352, 2.773, -3.277], [-1.422, -1.304, -1.915], [-1.149, -2.648, -3.155], [0.821, -1.572, -4.02], [-0.927, 0.848, -2.059], [1.443, -0.013, -0.286], [-1.553, 0.4, 0.19], [1.663, -1.102, 1.565], [1.901, -1.867, 3.893], [-2.086, -0.577, 4.744], [-2.329, 0.202, 2.408], [1.782, 2.181, -1.779], [0.25, 2.84, -1.197], [0.792, 2.223, -4.003], [0.7, 3.718, -3.367]]}

CP(C)[C@@H]1CCCC1=O

Bonds of each atom but hydrogen, with their lengths:
C1: P2 1.838, H10 1.090, H11 1.089, H12 1.092
P2: C1 1.838, C3 1.832, C4 1.867
C3: P2 1.832, H13 1.087, H14 1.091, H15 1.090
C4: P2 1.867, C5 1.534, C8 1.521, H16 1.091
C5: C4 1.534, C6 1.535, H17 1.092, H18 1.090
C6: C5 1.535, C7 1.527, H19 1.090, H20 1.087
C7: C6 1.527, C8 1.520, H21 1.087, H22 1.093
C8: C4 1.521, C7 1.520, O9 1.209
O9: C8 1.209

Double bond: C8=O9

{"atoms": ["C", "P", "C", "C", "C", "C", "C", "C", "O", "H", "H", "H", "H", "H", "H", "H", "H", "H", "H", "H", "H", "H"],
 "positions": [[-0.318, 1.24, -2.248], [-0.298, 1.295, -0.411], [1.213, 2.305, -0.177], [0.409, -0.405, -0.102], [-0.654, -1.489, -0.319], [-1.4, -1.558, 1.021], [-0.297, -1.382, 2.062], [0.755, -0.528, 1.374], [1.72, -0.037, 1.911], [-0.581, 2.229, -2.623], [-1.074, 0.54, -2.601], [0.655, 0.955, -2.653], [1.503, 2.3, 0.871], [2.046, 1.93, -0.773], [0.993, 3.33, -0.474], [1.31, -0.521, -0.707], [-0.165, -2.444, -0.524], [-1.322, -1.279, -1.154], [-2.106, -0.73, 1.087], [-1.957, -2.484, 1.14], [-0.607, -0.928, 3.0], [0.181, -2.336, 2.3]]}